Computed proton affinities (isolated molecules, 298.15 K, ±0.5 kcal/mol)

**CC(=O)NCNc1cccc(O)c1**

ion formed,atom,proton affinity (kcal/mol)
CC(=O)NC[NH2+]c1cccc(O)c1,N,224.7
CC(=[OH+])NCNc1cccc(O)c1,O,220.7

**C#Cc1nc(CCO)cs1**

ion formed,atom,proton affinity (kcal/mol)
C#Cc1[nH+]c(CCO)cs1,N,226.1